# Isomers, computed (gas phase, 298.15 K)

## C8H15NO (±1.9 kJ/mol)

{"isomer": "CC[C@H]1CC[C@@H](C(N)=O)C1", "relative_enthalpy_kj_per_mol": 0}
{"isomer": "CC(C)[C@H]1CCNC(=O)C1", "relative_enthalpy_kj_per_mol": 7}
{"isomer": "CC(C)N1C[C@H](C)CC1=O", "relative_enthalpy_kj_per_mol": 8}
{"isomer": "C=CC(C)(C)CNC(C)=O", "relative_enthalpy_kj_per_mol": 65}
{"isomer": "C=C(C)C[C@H](CN)CC=O", "relative_enthalpy_kj_per_mol": 151}
{"isomer": "NC[C@H](CC=O)C1CCC1", "relative_enthalpy_kj_per_mol": 182}
{"isomer": "C=CO[C@H](N)/C=C/C(C)C", "relative_enthalpy_kj_per_mol": 198}
{"isomer": "CO[C@H]1C[C@H]2CNCC[C@H]21", "relative_enthalpy_kj_per_mol": 208}
{"isomer": "CC(C)(C)C/N=C/[C@H]1CO1", "relative_enthalpy_kj_per_mol": 227}
{"isomer": "C=C[C@H](N/C=C\\CC)OC", "relative_enthalpy_kj_per_mol": 240}
{"isomer": "C=CC/C(=N\\O)C(C)(C)C", "relative_enthalpy_kj_per_mol": 258}
{"isomer": "C=CC[C@H](CC(C)C)N=O", "relative_enthalpy_kj_per_mol": 334}

## C14H21F2N5O3 (±1.4 kJ/mol)

{"isomer": "NC[C@H](N[C@]1(CO)OC[C@]1(NN)C(F)F)c1ccc(C(N)=O)cc1", "relative_enthalpy_kj_per_mol": 0}
{"isomer": "NC[C@H](N[C@]1(CO)OC[C@@]1(NN)C(F)F)c1ccc(C(N)=O)cc1", "relative_enthalpy_kj_per_mol": 0}
{"isomer": "NC[C@H](N[C@@]1(CO)OC[C@]1(NN)C(F)F)c1ccc(C(N)=O)cc1", "relative_enthalpy_kj_per_mol": 5}
{"isomer": "NC[C@H](N[C@@]1(CO)OC[C@@]1(NN)C(F)F)c1ccc(C(N)=O)cc1", "relative_enthalpy_kj_per_mol": 6}

## C10H10F2O (±1 kJ/mol)

{"isomer": "COc1ccc(/C=C/C(F)F)cc1", "relative_enthalpy_kj_per_mol": 0}
{"isomer": "COc1ccc(/C=C\\C(F)F)cc1", "relative_enthalpy_kj_per_mol": 9}

## C9H10FNO2 (±2 kJ/mol)

{"isomer": "O=C(NCc1ccccc1)OCF", "relative_enthalpy_kj_per_mol": 0}
{"isomer": "O=C(NCF)OCc1ccccc1", "relative_enthalpy_kj_per_mol": 0}
{"isomer": "N[C@H](F)C(=O)OCc1ccccc1", "relative_enthalpy_kj_per_mol": 31}
{"isomer": "NC(=O)COCc1ccc(F)cc1", "relative_enthalpy_kj_per_mol": 50}